Calculated geometry of C#CC/N=C/CC(F)(F)F, C6H6F3N (gas phase, Å, at the energy minimum):

16
C#CC/N=C/CC(F)(F)F C6H6F3N
C 2.7170 -0.6061 0.3377
H -2.0715 0.6761 1.6534
H 1.8056 -0.2592 -1.5213
C -1.8708 0.2240 0.6825
F 2.6557 -0.2368 1.6202
C 0.2779 -0.2662 -0.0288
H -4.4507 1.3431 -1.7640
C -2.8840 0.6730 -0.2712
H -1.9350 -0.8638 0.7950
F 3.9434 -0.3174 -0.1052
H 0.0150 -1.3264 0.0337
C -3.7182 1.0249 -1.0649
F 2.5857 -1.9406 0.3054
C 1.6608 0.0728 -0.4929
H 1.8107 1.1476 -0.4390
N -0.5416 0.6553 0.2596

Rotational constants (GHz): 4.134, 0.479, 0.473